Conformers of O=C[C@H](CC(=O)N[C@H]1CNCS1)S(=O)(=O)c1nc(NC(=O)Br)cs1 (computed, isolated molecules, atoms numbered as in the SMILES, hydrogens last, from a machine-learned potential, ±0.1 kcal/mol)

conformer: shape | energy above the lowest (kcal/mol)
- 1: O1-C2-C3-C4 7°; C2-C3-C4-C5 68°; C3-C4-C5-O6 32°; C4-C5-N7-C8 174°; C5-N7-C8-C9 83° | 0.00
- 2: O1-C2-C3-C4 -102°; C2-C3-C4-C5 162°; C3-C4-C5-O6 -53°; C4-C5-N7-C8 -174°; C5-N7-C8-C9 64° | 0.54
- 3: O1-C2-C3-C4 -160°; C2-C3-C4-C5 62°; C3-C4-C5-O6 -20°; C4-C5-N7-C8 173°; C5-N7-C8-C9 80° | 0.79
- 4: O1-C2-C3-C4 -10°; C2-C3-C4-C5 154°; C3-C4-C5-O6 -43°; C4-C5-N7-C8 -176°; C5-N7-C8-C9 67° | 1.25
- 5: O1-C2-C3-C4 -12°; C2-C3-C4-C5 157°; C3-C4-C5-O6 -36°; C4-C5-N7-C8 -176°; C5-N7-C8-C9 71° | 2.51